**Conformers of CP(C)CC(=O)C(=O)CC#N, computed (isolated molecules, atoms numbered as in the SMILES, hydrogens last, machine-learned potential, ±0.4 kJ/mol)**

conformer  shape                                                                   relative energy (kJ/mol)
1          C1-P2-C4-C5 59°; P2-C4-C5-O6 -84°; C4-C5-C7-O8 6°; C5-C7-C9-C10 177°    0.0
2          C1-P2-C4-C5 174°; P2-C4-C5-O6 -104°; C4-C5-C7-O8 33°; C5-C7-C9-C10 56°  3.6
3          C1-P2-C4-C5 -82°; P2-C4-C5-O6 91°; C4-C5-C7-O8 -15°; C5-C7-C9-C10 177°  3.7
4          C1-P2-C4-C5 -71°; P2-C4-C5-O6 -81°; C4-C5-C7-O8 3°; C5-C7-C9-C10 -179°  7.5